**Conformers, calculated (isolated molecules, atoms numbered as in the SMILES, hydrogens last, machine-learned potential, ±0.4 kJ/mol)**

CCO[C@@H]1OC[C@H](OC)[C@@H]1F:

conformer: shape, ΔE (kJ/mol)
1: C1-C2-O3-C4 -178°; C2-O3-C4-O5 -68°; C6-C7-O8-C9 161°, 0.0
2: C1-C2-O3-C4 -179°; C2-O3-C4-O5 -67°; C6-C7-O8-C9 178°, 3.7
3: C1-C2-O3-C4 -82°; C2-O3-C4-O5 -71°; C6-C7-O8-C9 161°, 4.9
4: C1-C2-O3-C4 -178°; C2-O3-C4-O5 -67°; C6-C7-O8-C9 72°, 8.8
5: C1-C2-O3-C4 96°; C2-O3-C4-O5 -68°; C6-C7-O8-C9 179°, 9.3

CCO[C@@H]1OC[C@H](OC)[C@H]1F:

1: C1-C2-O3-C4 -179°; C2-O3-C4-O5 -64°; C6-C7-O8-C9 169°, 0.0
2: C1-C2-O3-C4 -177°; C2-O3-C4-O5 -64°; C6-C7-O8-C9 71°, 4.0
3: C1-C2-O3-C4 -78°; C2-O3-C4-O5 -64°; C6-C7-O8-C9 169°, 4.2
4: C1-C2-O3-C4 100°; C2-O3-C4-O5 -63°; C6-C7-O8-C9 169°, 4.8

CSC1=CCC[C@@H]1C(F)F:

1: C1-S2-C3-C4 3°; C6-C7-C8-F9 -50°, 0.0
2: C1-S2-C3-C4 102°; C6-C7-C8-F9 62°, 12.0
3: C1-S2-C3-C4 119°; C6-C7-C8-F9 -70°, 17.9
4: C1-S2-C3-C4 -125°; C6-C7-C8-F9 170°, 18.2